# Reaction enthalpies from bond strengths, calculated (isolated molecules, 298.15 K, bond dissociation enthalpies in kJ/mol, ±2 kJ/mol)

O=CC(O)C(O)C(=O)O + BrBr -> O=C(O)Br + O=CC(O)C(O)Br: ΔH -9.3 kJ/mol
  broken: C-C in O=CC(O)C(O)C(=O)O 367.1, Br-Br in BrBr 192.5
  formed: C-Br in O=C(O)Br 287.7, C-Br in O=CC(O)C(O)Br 281.2

C#CCCCC(C)=O + N -> C#CCCCN + CC=O: ΔH 70.5 kJ/mol
  broken: C-C in C#CCCCC(C)=O 354.4, N-H in N 448.6
  formed: C-N in C#CCCCN 359.6, C-H in CC=O 372.9

N#Cc1ccncc1 + C -> Cc1ccncc1 + C#N: ΔH 25.0 kJ/mol
  broken: C-C in N#Cc1ccncc1 547.4, C-H in C 438.0
  formed: C-C in Cc1ccncc1 432.1, C-H in C#N 528.3

OCCCOC(F)(F)F + CCl -> C + OCC(Cl)COC(F)(F)F: ΔH -22.5 kJ/mol
  broken: H-C in OCCCOC(F)(F)F 425.3, C-Cl in CCl 349.7
  formed: H-C in C 438.0, C-Cl in OCC(Cl)COC(F)(F)F 359.5

N#CC=CC(=O)O + O -> N#CO + C=CC(=O)O: ΔH 82.9 kJ/mol
  broken: C-C in N#CC=CC(=O)O 547.6, O-H in O 496.4
  formed: C-O in N#CO 491.9, C-H in C=CC(=O)O 469.2